**Conformers, calculated (isolated molecules, atoms numbered as in the SMILES, hydrogens last, ±0.1 kcal/mol)**

CCn1ccc2c1CCC2

{"conformer": "1", "shape": "C1-C2-N3-C4 -91°", "energy_above_the_lowest_kcal_per_mol": 0.00}
{"conformer": "2", "shape": "C1-C2-N3-C4 2°", "energy_above_the_lowest_kcal_per_mol": 1.36}

CN(c1ncns1)c1ncncc1C(C)(C)C

{"conformer": "1", "shape": "C1-N2-C3-N4 -26°; C1-N2-C8-N9 -69°; C12-C13-C14-C15 2°", "energy_above_the_lowest_kcal_per_mol": 0.00}
{"conformer": "2", "shape": "C1-N2-C3-N4 -163°; C1-N2-C8-N9 63°; C12-C13-C14-C15 119°", "energy_above_the_lowest_kcal_per_mol": 0.25}
{"conformer": "3", "shape": "C1-N2-C3-N4 -166°; C1-N2-C8-N9 45°; C12-C13-C14-C15 -170°", "energy_above_the_lowest_kcal_per_mol": 0.56}
{"conformer": "4", "shape": "C1-N2-C3-N4 -21°; C1-N2-C8-N9 -55°; C12-C13-C14-C15 176°", "energy_above_the_lowest_kcal_per_mol": 1.02}